Isomers (calculated, gas phase, 298.15 K)

**C10H18Cl2N2O4 (±1.2 kJ/mol)**

isomer: relative enthalpy (kJ/mol)
CC[C@@H]1[C@H](Cl)CO[C@@](CCl)([C@@H](N)CO)N1C(=O)O: 20
CC[C@@H]1[C@@H](Cl)CO[C@@](CCl)([C@@H](N)CO)N1C(=O)O: 8
CC[C@@H]1[C@@H](Cl)CO[C@](CCl)([C@@H](N)CO)N1C(=O)O: 4
CC[C@@H]1[C@@H](Cl)CO[C@](CCl)([C@H](N)CO)N1C(=O)O: 0

**C13H21F3N2O3S (±1.3 kJ/mol)**

CO[C@@H]1CCCC[C@H]1C(=O)N[C@@]1(OC(F)(F)F)CCNCS1: 15
CO[C@@H]1CCCC[C@@H]1C(=O)N[C@@]1(OC(F)(F)F)CCNCS1: 4
CO[C@@H]1CCCC[C@H]1C(=O)N[C@]1(OC(F)(F)F)CCNCS1: 0

**C11H14O (±0.9 kJ/mol)**

CC/C=C(\c1ccco1)C1CC1: 3
CC/C=C(/c1ccco1)C1CC1: 0

**C5H7N5O3S (±1 kJ/mol)**

COC(=O)/C(NO)=C(/N)c1nnns1: 23
COC(=O)/C(NO)=C(\N)c1nnns1: 0

**C9H8F3N5O6 (±1.4 kJ/mol)**

C[C@@H](O/N=C(/CC(=O)c1noc(C(F)(F)F)n1)[N+](=O)[O-])C(N)=O: 11
C[C@@H](O/N=C(\CC(=O)c1noc(C(F)(F)F)n1)[N+](=O)[O-])C(N)=O: 0

**C13H20BrN3OS2 (±4 kJ/mol)**

CO[C@@H]1S[C@@H]2CS[C@H](C#N)[C@H](C)C[C@]23[C@H]1C[C@]3(Br)NN: 192
CC(=O)N[C@@H]1N[C@@H]2S[C@@H](C(C)(C)C)[C@](Br)(C#N)C[C@@H]2S1: 0